**Computed isomers of C9H16N2 (isolated molecules, 298.15 K, from a machine-learned potential, ±0.5 kcal/mol)**

isomer: enthalpy above the lowest of these (kcal/mol)
CC(C)c1ccc(N(C)C)[nH]1: 9.9
CC(C)c1cc(C(C)C)[nH]n1: 0.8
CCc1cc(C(C)(C)C)n[nH]1: 0.1
CCc1cc(C(C)(C)C)[nH]n1: 0.0